# Calculated bond dissociation enthalpies (isolated molecules, 298.15 K, from a machine-learned potential, ±2 kJ/mol)

## CN(C)C1CC2CCCCC2C1

bond: radicals formed; bond dissociation enthalpy (kJ/mol)
- C-N: C[N]C + [CH]1CC2CCCCC2C1; 321
- C-N: methyl radical ([CH3]) + C[N]C1CC2CCCCC2C1; 323
- C-H: CN(C)[C]1CC2CCCCC2C1 + hydrogen atom ([H]); 376
- C-H: [CH2]N(C)C1CC2CCCCC2C1 + hydrogen atom ([H]); 386
- C-H: CN(C)C1C[C]2CCCCC2C1 + hydrogen atom ([H]); 394
- C-H: CN(C)C1[CH]C2CCCCC2C1 + hydrogen atom ([H]); 410
- C-H: CN(C)C1CC2[CH]CCCC2C1 + hydrogen atom ([H]); 413
- C-H: CN(C)C1CC2C[CH]CCC2C1 + hydrogen atom ([H]); 416

## CN(C)C1CCC2SCCCCC21S(N)(=O)=O

- C-S: CN(C)C1CCC2SCCCC[C]21 + N[S](=O)=O; 271
- C-N: C[N]C + NS(=O)(=O)C12[CH]CCC1SCCCC2; 303
- N-S: CN(C)C1CCC2SCCCCC21[S](=O)=O + amino radical ([NH2]); 313
- C-N: methyl radical ([CH3]) + C[N]C1CCC2SCCCCC12S(N)(=O)=O; 319
- C-H: CN(C)[C]1CCC2SCCCCC12S(N)(=O)=O + hydrogen atom ([H]); 370
- C-H: CN(C)C1CC[C]2SCCCCC21S(N)(=O)=O + hydrogen atom ([H]); 372
- C-H: CN(C)C1CCC2S[CH]CCCC21S(N)(=O)=O + hydrogen atom ([H]); 389
- C-H: [CH2]N(C)C1CCC2SCCCCC21S(N)(=O)=O + hydrogen atom ([H]); 393
- C-H: CN(C)C1CCC2SCCC[CH]C21S(N)(=O)=O + hydrogen atom ([H]); 395
- C-H: CN(C)C1C[CH]C2SCCCCC21S(N)(=O)=O + hydrogen atom ([H]); 400
- C-H: CN(C)C1[CH]CC2SCCCCC21S(N)(=O)=O + hydrogen atom ([H]); 410
- C-H: CN(C)C1CCC2SCC[CH]CC21S(N)(=O)=O + hydrogen atom ([H]); 410
- C-H: CN(C)C1CCC2SC[CH]CCC21S(N)(=O)=O + hydrogen atom ([H]); 417
- N-H: CN(C)C1CCC2SCCCCC21S([NH])(=O)=O + hydrogen atom ([H]); 435